**Calculated geometry and vibrations of CN(CS)C(=O)C[SiH3], C4H11NOSSi (isolated molecules, Å, at the energy minimum)**

19
CN(CS)C(=O)C[SiH3]
C 1.5380 -1.3448 0.3344
N 0.9802 -0.0174 0.4973
C 1.9298 1.0602 0.6232
S 2.6073 1.6422 -0.9646
C -0.2842 0.3284 0.1167
O -0.6033 1.5073 0.0003
C -1.2977 -0.7610 -0.1351
Si -2.9785 0.0262 -0.4480
H 0.7483 -2.0849 0.2899
H 2.1784 -1.5748 1.1847
H 2.1328 -1.4038 -0.5797
H 1.4563 1.8959 1.1244
H 2.7801 0.7130 1.2049
H 1.4710 2.2387 -1.3443
H -1.0030 -1.3515 -1.0066
H -1.3458 -1.4546 0.7064
H -3.4119 0.8231 0.7102
H -3.9415 -1.0810 -0.6404
H -2.9562 0.8387 -1.6738

Frequencies (harmonic, cm-1): 37, 78, 109, 119, 144, 162, 223, 282, 314, 356, 396, 484, 509, 562, 610, 639, 702, 768, 794, 840, 869, 944, 960, 971, 978, 1048, 1121, 1152, 1163, 1202, 1256, 1319, 1338, 1426, 1447, 1457, 1486, 1503, 1536, 1690, 2233, 2278, 2286, 2702, 3030, 3040, 3091, 3095, 3099, 3173, 3178
Zero-point energy: 91.8 kcal/mol
Entropy at 298.15 K (vibrations below 60 cm^-1 counted as 60): 429.0 J/(mol K)
Rotational constants (GHz): 2.740, 0.718, 0.623